**Calculated reaction enthalpies from bond strengths (isolated molecules, 298.15 K, bond dissociation enthalpies in kJ/mol, from a machine-learned potential, ±2 kJ/mol)**

CCc1cnc(N(C)C)cn1 + [H][H] (hydrogen) -> CCc1cnccn1 + CNC (dimethylamine): ΔH -8 kJ/mol
  broken: C-N in CCc1cnc(N(C)C)cn1 401, H-H in [H][H] (hydrogen) 435
  formed: C-H in CCc1cnccn1 451, N-H in CNC (dimethylamine) 393

CCc1cnc(NC(C)=O)cn1 + Br (hydrogen bromide) -> CCBr (bromoethane) + CC(=O)Nc1cnccn1: ΔH 35 kJ/mol
  broken: C-C in CCc1cnc(NC(C)=O)cn1 421, Br-H in Br (hydrogen bromide) 365
  formed: C-Br in CCBr (bromoethane) 296, C-H in CC(=O)Nc1cnccn1 455